**Calculated bond lengths and angles (gas phase, atoms numbered as in the SMILES, hydrogens last)**

CSc1cncc2ccc(C(=O)NC[C@H]3NC[C@]3(C)F)cc12:

bond,length (Å)
C1-S2,1.809
S2-C3,1.768
C3:C4,1.375
C4:N5,1.359
N5:C6,1.312
C6:C7,1.418
C7:C8,1.415
C8:C9,1.368
C9:C10,1.416
C10-C11,1.500
C11=O12,1.221
C11-N13,1.357
N13-C14,1.450
C14-C15,1.512
C15-N16,1.487
N16-C17,1.487
C17-C18,1.533
C18-C19,1.504
C18-F20,1.383
C10:C21,1.376
C21:C22,1.414
C22:C3,1.425
C22:C7,1.413
C18-C15,1.540

angle,value (degrees)
C1-S2-C3,99.3
S2-C3-C4,119.3
S2-C3-C22,121.9
C4-C3-C22,118.7
C3-C4-N5,124.3
C4-N5-C6,117.2
N5-C6-C7,124.3
C6-C7-C8,122.0
C6-C7-C22,118.2
C8-C7-C22,119.8
C7-C8-C9,120.3
C8-C9-C10,120.2
C9-C10-C11,116.8
C9-C10-C21,120.4

CSc1cncc2ccc(C(=O)NC[C@H]3NC[C@@]3(C)F)cc12:

bond,length (Å)
C1-S2,1.795
S2-C3,1.755
C3:C4,1.377
C4:N5,1.360
N5:C6,1.309
C6:C7,1.418
C7:C8,1.415
C8:C9,1.369
C9:C10,1.414
C10-C11,1.498
C11=O12,1.225
C11-N13,1.353
N13-C14,1.449
C14-C15,1.520
C15-N16,1.480
N16-C17,1.483
C17-C18,1.533
C18-C19,1.501
C18-F20,1.396
C10:C21,1.376
C21:C22,1.414
C22:C3,1.428
C22:C7,1.412
C18-C15,1.543

angle,value (degrees)
C1-S2-C3,102.4
S2-C3-C4,124.1
S2-C3-C22,117.6
C4-C3-C22,118.3
C3-C4-N5,124.2
C4-N5-C6,117.9
N5-C6-C7,123.8
C6-C7-C8,121.9
C6-C7-C22,118.4
C8-C7-C22,119.7
C7-C8-C9,120.5
C8-C9-C10,120.0
C9-C10-C11,117.2
C9-C10-C21,120.4

CSc1cnccc1/C=C/Nc1cnc[nH]1:

bond,length (Å)
C1-S2,1.808
S2-C3,1.769
C3:C4,1.396
C4:N5,1.332
N5:C6,1.338
C6:C7,1.384
C7:C8,1.400
C8-C9,1.457
C9=C10,1.344
C10-N11,1.385
N11-C12,1.396
C12:C13,1.367
C13:N14,1.377
N14:C15,1.310
C15:N16,1.360
C8:C3,1.407
N16:C12,1.376

angle,value (degrees)
C1-S2-C3,100.3
S2-C3-C4,118.2
S2-C3-C8,122.8
C4-C3-C8,119.0
C3-C4-N5,124.6
C4-N5-C6,116.2
N5-C6-C7,124.0
C6-C7-C8,120.2
C7-C8-C9,123.0
C7-C8-C3,116.1
C9-C8-C3,120.9
C8-C9-C10,123.9
C9-C10-N11,125.2
C10-N11-C12,121.6

CSc1cnccc1/C=C\Nc1cnc[nH]1:

bond,length (Å)
C1-S2,1.808
S2-C3,1.768
C3:C4,1.396
C4:N5,1.333
N5:C6,1.336
C6:C7,1.387
C7:C8,1.400
C8-C9,1.465
C9=C10,1.344
C10-N11,1.387
N11-C12,1.396
C12:C13,1.368
C13:N14,1.378
N14:C15,1.309
C15:N16,1.363
C8:C3,1.405
N16:C12,1.375

angle,value (degrees)
C1-S2-C3,100.2
S2-C3-C4,118.5
S2-C3-C8,122.6
C4-C3-C8,118.9
C3-C4-N5,124.5
C4-N5-C6,116.4
N5-C6-C7,123.8
C6-C7-C8,120.1
C7-C8-C9,122.0
C7-C8-C3,116.3
C9-C8-C3,121.6
C8-C9-C10,125.6
C9-C10-N11,126.3
C10-N11-C12,118.7

CSc1cnccc1CNc1nnsn1:

bond,length (Å)
C1-S2,1.812
S2-C3,1.774
C3:C4,1.396
C4:N5,1.332
N5:C6,1.335
C6:C7,1.389
C7:C8,1.391
C8-C9,1.511
C9-N10,1.452
N10-C11,1.359
C11:N12,1.381
N12:N13,1.291
N13:S14,1.651
S14:N15,1.623
C8:C3,1.399
N15:C11,1.320

angle,value (degrees)
C1-S2-C3,99.5
S2-C3-C4,119.0
S2-C3-C8,122.4
C4-C3-C8,118.6
C3-C4-N5,124.2
C4-N5-C6,116.8
N5-C6-C7,123.6
C6-C7-C8,119.7
C7-C8-C9,120.5
C7-C8-C3,117.2
C9-C8-C3,122.3
C8-C9-N10,113.5
C9-N10-C11,119.3
N10-C11-N12,118.7

CSc1cnccc1NC(=O)c1ccc2ccccc2c1:

bond,length (Å)
C1-S2,1.811
S2-C3,1.767
C3:C4,1.391
C4:N5,1.333
N5:C6,1.336
C6:C7,1.388
C7:C8,1.395
C8-N9,1.387
N9-C10,1.374
C10=O11,1.216
C10-C12,1.495
C12:C13,1.417
C13:C14,1.367
C14:C15,1.418
C15:C16,1.416
C16:C17,1.371
C17:C18,1.413
C18:C19,1.370
C19:C20,1.417
C20:C21,1.416
C8:C3,1.408
C21:C12,1.375
C20:C15,1.418

angle,value (degrees)
C1-S2-C3,99.7
S2-C3-C4,119.9
S2-C3-C8,121.5
C4-C3-C8,118.5
C3-C4-N5,124.3
C4-N5-C6,116.1
N5-C6-C7,125.0
C6-C7-C8,118.3
C7-C8-N9,124.5
C7-C8-C3,117.7
N9-C8-C3,117.8
C8-N9-C10,128.3
N9-C10-O11,123.6
N9-C10-C12,114.8